**Electron affinities of radicals, calculated (gas phase, 298.15 K, from a machine-learned potential, ±1.9 kJ/mol)**

radical,anion,electron affinity (kJ/mol)
C=CS(=O)(=O)CC[NH],C=CS(=O)(=O)CC[NH-],145.3
C=CS(=O)(=O)[CH]CN,C=CS(=O)(=O)[CH-]CN,223.1